Relaxed molecules, calculated positions (Å). Atoms in the order of the SMILES, hydrogens last

**C[Si](C)(C)[C@@H]1C[C@H]1CCl**

atom x y z
C1 1.763 1.613 -0.191
Si2 0.809 0.293 0.717
C3 1.677 -1.354 0.549
C4 0.650 0.736 2.525
C5 -0.889 0.171 -0.034
C6 -1.722 -1.092 0.050
C7 -1.137 -0.668 -1.263
C8 -2.060 -0.148 -2.313
Cl9 -1.232 1.043 -3.373
H10 2.777 1.716 0.198
H11 1.270 2.582 -0.100
H12 1.829 1.379 -1.254
H13 1.795 -1.647 -0.494
H14 1.143 -2.152 1.067
H15 2.676 -1.293 0.985
H16 0.127 1.685 2.651
H17 0.091 -0.027 3.068
H18 1.630 0.832 2.995
H19 -1.475 1.085 -0.015
H20 -2.789 -0.979 0.181
H21 -1.298 -1.962 0.531
H22 -0.307 -1.250 -1.641
H23 -2.905 0.372 -1.868
H24 -2.424 -0.933 -2.970

Bonds of each atom but hydrogen, with their lengths:
C1: Si2 1.865, H10 1.091, H11 1.091, H12 1.090
Si2: C1 1.865, C3 1.869, C4 1.868, C5 1.861
C3: Si2 1.869, H13 1.090, H14 1.091, H15 1.092
C4: Si2 1.868, H16 1.091, H17 1.091, H18 1.091
C5: Si2 1.861, C6 1.515, C7 1.509, H19 1.086
C6: C5 1.515, C7 1.499, H20 1.081, H21 1.081
C7: C5 1.509, C6 1.499, C8 1.492, H22 1.082
C8: C7 1.492, Cl9 1.797, H23 1.087, H24 1.086
Cl9: C8 1.797

**CC(=O)O[C@@H](O)/C=C/B(O)O**

atom x y z
C1 -1.743 -0.759 -3.198
C2 -0.438 -0.352 -2.588
O3 0.626 -0.339 -3.162
O4 -0.581 -0.002 -1.300
C5 0.659 0.346 -0.634
O6 1.198 1.501 -1.172
C7 0.307 0.591 0.793
C8 0.746 -0.170 1.800
B9 0.365 0.122 3.284
O10 0.833 -0.619 4.334
O11 -0.473 1.158 3.555
H12 -2.049 -1.713 -2.773
H13 -2.509 -0.027 -2.959
H14 -1.625 -0.857 -4.272
H15 1.330 -0.506 -0.751
H16 1.514 1.270 -2.052
H17 -0.331 1.446 0.978
H18 1.388 -1.011 1.551
H19 1.418 -1.328 4.071
H20 -0.635 1.250 4.495

Bonds of each atom but hydrogen, with their lengths:
C1: C2 1.497, H12 1.088, H13 1.086, H14 1.085
C2: C1 1.497, O3 1.209, O4 1.342
O3: C2 1.209
O4: C2 1.342, C5 1.450
C5: O4 1.450, O6 1.383, C7 1.490, H15 1.091
O6: C5 1.383, H16 0.963
C7: C5 1.490, C8 1.336, H17 1.083
C8: C7 1.336, B9 1.560, H18 1.087
B9: C8 1.560, O10 1.368, O11 1.360
O10: B9 1.368, H19 0.956
O11: B9 1.360, H20 0.958

Double bonds: C2=O3, C7=C8